Conformers (calculated, isolated molecules, atoms numbered as in the SMILES, hydrogens last, ±0.004 eV):

C1C[C@@H](O[C@@H]2CC[C@@H]3CNC[C@H]3CCN2)CN1:

{"conformer": "1", "shape": "C2-C3-O4-C5 -94°; C3-O4-C5-C6 -169°", "relative_energy_ev": 0.000}
{"conformer": "2", "shape": "C2-C3-O4-C5 -169°; C3-O4-C5-C6 -164°", "relative_energy_ev": 0.039}
{"conformer": "3", "shape": "C2-C3-O4-C5 54°; C3-O4-C5-C6 -160°; hydrogen bond N15-H···N17 2.15 Å", "relative_energy_ev": 0.041}
{"conformer": "4", "shape": "C2-C3-O4-C5 -149°; C3-O4-C5-C6 -72°", "relative_energy_ev": 0.072}
{"conformer": "5", "shape": "C2-C3-O4-C5 -103°; C3-O4-C5-C6 -175°", "relative_energy_ev": 0.079}

C1C[C@@H](O[C@@H]2CC[C@H]3CNC[C@@H]3CCN2)CN1:

{"conformer": "1", "shape": "C2-C3-O4-C5 -167°; C3-O4-C5-C6 -167°", "relative_energy_ev": 0.000}
{"conformer": "2", "shape": "C2-C3-O4-C5 -167°; C3-O4-C5-C6 -168°", "relative_energy_ev": 0.000}
{"conformer": "3", "shape": "C2-C3-O4-C5 -94°; C3-O4-C5-C6 -157°", "relative_energy_ev": 0.056}
{"conformer": "4", "shape": "C2-C3-O4-C5 -85°; C3-O4-C5-C6 -164°", "relative_energy_ev": 0.068}
{"conformer": "5", "shape": "C2-C3-O4-C5 -145°; C3-O4-C5-C6 -70°", "relative_energy_ev": 0.100}

C1CC(OC[C@@H]2CC[C@@H]3CCC[C@@H]32)C1:

{"conformer": "1", "shape": "C2-C3-O4-C5 175°; C3-O4-C5-C6 -176°; O4-C5-C6-C7 179°", "relative_energy_ev": 0.000}
{"conformer": "2", "shape": "C2-C3-O4-C5 -179°; C3-O4-C5-C6 180°; O4-C5-C6-C7 178°", "relative_energy_ev": 0.008}
{"conformer": "3", "shape": "C2-C3-O4-C5 177°; C3-O4-C5-C6 180°; O4-C5-C6-C7 -64°", "relative_energy_ev": 0.025}
{"conformer": "4", "shape": "C2-C3-O4-C5 -93°; C3-O4-C5-C6 72°; O4-C5-C6-C7 176°", "relative_energy_ev": 0.047}
{"conformer": "5", "shape": "C2-C3-O4-C5 168°; C3-O4-C5-C6 69°; O4-C5-C6-C7 172°", "relative_energy_ev": 0.056}

C1CC(OC[C@@H]2CC[C@@H]3CCC[C@H]32)C1:

{"conformer": "1", "shape": "C2-C3-O4-C5 179°; C3-O4-C5-C6 -176°; O4-C5-C6-C7 -179°", "relative_energy_ev": 0.000}
{"conformer": "2", "shape": "C2-C3-O4-C5 -175°; C3-O4-C5-C6 -179°; O4-C5-C6-C7 -180°", "relative_energy_ev": 0.004}
{"conformer": "3", "shape": "C2-C3-O4-C5 -177°; C3-O4-C5-C6 179°; O4-C5-C6-C7 -63°", "relative_energy_ev": 0.012}
{"conformer": "4", "shape": "C2-C3-O4-C5 178°; C3-O4-C5-C6 -178°; O4-C5-C6-C7 61°", "relative_energy_ev": 0.015}
{"conformer": "5", "shape": "C2-C3-O4-C5 73°; C3-O4-C5-C6 -179°; O4-C5-C6-C7 -62°", "relative_energy_ev": 0.016}

C1CC(OC[C@@H]2CC[C@H]3CCC[C@@H]32)C1:

{"conformer": "1", "shape": "C2-C3-O4-C5 175°; C3-O4-C5-C6 -179°; O4-C5-C6-C7 -172°", "relative_energy_ev": 0.000}
{"conformer": "2", "shape": "C2-C3-O4-C5 -178°; C3-O4-C5-C6 180°; O4-C5-C6-C7 57°", "relative_energy_ev": 0.003}
{"conformer": "3", "shape": "C2-C3-O4-C5 73°; C3-O4-C5-C6 -178°; O4-C5-C6-C7 59°", "relative_energy_ev": 0.007}
{"conformer": "4", "shape": "C2-C3-O4-C5 175°; C3-O4-C5-C6 179°; O4-C5-C6-C7 -61°", "relative_energy_ev": 0.021}
{"conformer": "5", "shape": "C2-C3-O4-C5 167°; C3-O4-C5-C6 74°; O4-C5-C6-C7 -178°", "relative_energy_ev": 0.042}

C1CC(OC[C@@H]2CC[C@H]3CCC[C@H]32)C1:

{"conformer": "1", "shape": "C2-C3-O4-C5 -177°; C3-O4-C5-C6 178°; O4-C5-C6-C7 -62°", "relative_energy_ev": 0.000}
{"conformer": "2", "shape": "C2-C3-O4-C5 178°; C3-O4-C5-C6 -174°; O4-C5-C6-C7 -179°", "relative_energy_ev": 0.032}
{"conformer": "3", "shape": "C2-C3-O4-C5 74°; C3-O4-C5-C6 179°; O4-C5-C6-C7 63°", "relative_energy_ev": 0.035}
{"conformer": "4", "shape": "C2-C3-O4-C5 -73°; C3-O4-C5-C6 177°; O4-C5-C6-C7 -63°", "relative_energy_ev": 0.035}
{"conformer": "5", "shape": "C2-C3-O4-C5 -73°; C3-O4-C5-C6 177°; O4-C5-C6-C7 -64°", "relative_energy_ev": 0.044}